Bond lengths and angles of O=C=C(COc1ccccc1)c1ccncc1 (computed, gas phase, atoms numbered as in the SMILES, hydrogens last)

bond	length (Å)
O1=C2	1.159
C2=C3	1.323
C3-C4	1.505
C4-O5	1.419
O5-C6	1.368
C6:C7	1.394
C7:C8	1.386
C8:C9	1.393
C9:C10	1.387
C10:C11	1.394
C3-C12	1.467
C12:C13	1.395
C13:C14	1.390
C14:N15	1.334
N15:C16	1.337
C16:C17	1.385
C11:C6	1.391
C17:C12	1.398
C4-H18	1.088
C4-H19	1.091
C7-H20	1.080
C8-H21	1.081
C9-H22	1.080
C10-H23	1.081
C11-H24	1.079
C13-H25	1.080
C14-H26	1.083
C16-H27	1.082
C17-H28	1.083

angle	value (degrees)
O1-C2-C3	179.0
C2-C3-C4	117.8
C2-C3-C12	120.0
C4-C3-C12	122.2
C3-C4-O5	113.0
C4-O5-C6	118.1
O5-C6-C7	115.4
O5-C6-C11	124.5
C7-C6-C11	120.1
C6-C7-C8	120.0
C7-C8-C9	120.5
C8-C9-C10	119.3
C9-C10-C11	120.9
C10-C11-C6	119.4